Calculated conformers of CC(=O)OCC(=O)OCO (isolated molecules, atoms numbered as in the SMILES, hydrogens last, ±0.004 eV)

conformer: shape, energy above the lowest (eV)
1: C1-C2-O4-C5 -176°; C2-O4-C5-C6 74°; O4-C5-C6-O7 2°; C5-C6-O8-C9 -178°; C6-O8-C9-O10 -69°; hydrogen bond O10-H···O7 2.25 Å, 0.000
2: C1-C2-O4-C5 -178°; C2-O4-C5-C6 68°; O4-C5-C6-O7 -166°; C5-C6-O8-C9 -178°; C6-O8-C9-O10 -68°; hydrogen bond O10-H···O7 2.20 Å, 0.017
3: C1-C2-O4-C5 178°; C2-O4-C5-C6 -70°; O4-C5-C6-O7 167°; C5-C6-O8-C9 -177°; C6-O8-C9-O10 -68°; hydrogen bond O10-H···O7 2.24 Å, 0.045
4: C1-C2-O4-C5 180°; C2-O4-C5-C6 -180°; O4-C5-C6-O7 -1°; C5-C6-O8-C9 -179°; C6-O8-C9-O10 -68°; hydrogen bond O10-H···O7 2.24 Å, 0.081